## Deprotonation enthalpies, calculated (gas phase, 298.15 K, from a machine-learned potential, ±0.02 eV)

### CCCC(=O)NCNC(C)=O

| ion formed | atom | deprotonation enthalpy (eV) |
| --- | --- | --- |
| CCCC(=O)[N-]CNC(C)=O | N | 15.183 |
| CCCC(=O)NC[N-]C(C)=O | N | 15.205 |
| CC[CH-]C(=O)NCNC(C)=O | C | 15.895 |
| [CH2-]C(=O)NCNC(=O)CCC | C | 15.925 |

### CC(=O)OC1CC([N+](=O)[O-])CO1

| ion formed | atom | deprotonation enthalpy (eV) |
| --- | --- | --- |
| CC(=O)OC1C[C-]([N+](=O)[O-])CO1 | C | 15.054 |
| [CH2-]C(=O)OC1CC([N+](=O)[O-])CO1 | C | 15.619 |